Computed bonds broken and formed (gas phase, 298.15 K, bond dissociation enthalpies in kcal/mol, machine-learned potential, ±0.5 kcal/mol)

CN=C(CCl)OC + O → OCCl + CN=COC
Broken: C-C in CN=C(CCl)OC 88.9, O-H in O 118.6
Formed: C-O in OCCl 94.6, C-H in CN=COC 102.4
ΔH = 207.5 - 197.0 = 10.5 kcal/mol

CC(N)(O)S(C)(=O)=O + Cl → CCl + CS(=O)(=O)C(N)O
Broken: C-C in CC(N)(O)S(C)(=O)=O 83.4, Cl-H in Cl 103.0
Formed: C-Cl in CCl 83.6, C-H in CS(=O)(=O)C(N)O 89.5
ΔH = 186.4 - 173.1 = 13.3 kcal/mol